Bond dissociation enthalpies, calculated (gas phase, 298.15 K, ±0.6 kcal/mol)

CC(C)N1CCC(O)CC1

{"bond": "C-N", "radicals_formed": "C[CH]C (isopropyl radical) + OC1CC[N]CC1", "bond_dissociation_enthalpy_kcal_per_mol": 78.6}
{"bond": "C-C", "radicals_formed": "[CH3] (methyl radical) + C[CH]N1CCC(O)CC1", "bond_dissociation_enthalpy_kcal_per_mol": 81.0}
{"bond": "C-H", "radicals_formed": "CC(C)N1[CH]CC(O)CC1 + [H] (hydrogen atom)", "bond_dissociation_enthalpy_kcal_per_mol": 90.9}
{"bond": "C-H", "radicals_formed": "C[C](C)N1CCC(O)CC1 + [H] (hydrogen atom)", "bond_dissociation_enthalpy_kcal_per_mol": 92.3}
{"bond": "C-H", "radicals_formed": "CC(C)N1CC[C](O)CC1 + [H] (hydrogen atom)", "bond_dissociation_enthalpy_kcal_per_mol": 94.2}
{"bond": "C-O", "radicals_formed": "CC(C)N1CC[CH]CC1 + [OH] (hydroxyl radical)", "bond_dissociation_enthalpy_kcal_per_mol": 95.9}
{"bond": "C-H", "radicals_formed": "[CH2]C(C)N1CCC(O)CC1 + [H] (hydrogen atom)", "bond_dissociation_enthalpy_kcal_per_mol": 101.2}
{"bond": "C-H", "radicals_formed": "CC(C)N1C[CH]C(O)CC1 + [H] (hydrogen atom)", "bond_dissociation_enthalpy_kcal_per_mol": 101.8}
{"bond": "O-H", "radicals_formed": "CC(C)N1CCC([O])CC1 + [H] (hydrogen atom)", "bond_dissociation_enthalpy_kcal_per_mol": 105.7}

CC(=O)NN1CCC(C(F)(F)F)CC1=O

{"bond": "C-N", "radicals_formed": "C[C]=O (acetyl radical) + [NH]N1CCC(C(F)(F)F)CC1=O", "bond_dissociation_enthalpy_kcal_per_mol": 76.4}
{"bond": "N-N", "radicals_formed": "CC([NH])=O + O=C1CC(C(F)(F)F)CC[N]1", "bond_dissociation_enthalpy_kcal_per_mol": 82.7}
{"bond": "C-C", "radicals_formed": "[CH3] (methyl radical) + O=[C]NN1CCC(C(F)(F)F)CC1=O", "bond_dissociation_enthalpy_kcal_per_mol": 90.4}
{"bond": "C-H", "radicals_formed": "CC(=O)NN1[CH]CC(C(F)(F)F)CC1=O + [H] (hydrogen atom)", "bond_dissociation_enthalpy_kcal_per_mol": 93.9}
{"bond": "N-H", "radicals_formed": "CC(=O)[N]N1CCC(C(F)(F)F)CC1=O + [H] (hydrogen atom)", "bond_dissociation_enthalpy_kcal_per_mol": 94.8}
{"bond": "C-H", "radicals_formed": "CC(=O)NN1CCC(C(F)(F)F)[CH]C1=O + [H] (hydrogen atom)", "bond_dissociation_enthalpy_kcal_per_mol": 95.5}
{"bond": "C-H", "radicals_formed": "[CH2]C(=O)NN1CCC(C(F)(F)F)CC1=O + [H] (hydrogen atom)", "bond_dissociation_enthalpy_kcal_per_mol": 98.7}
{"bond": "C-C", "radicals_formed": "CC(=O)NN1CC[CH]CC1=O + F[C](F)F", "bond_dissociation_enthalpy_kcal_per_mol": 100.0}
{"bond": "C-H", "radicals_formed": "CC(=O)NN1CC[C](C(F)(F)F)CC1=O + [H] (hydrogen atom)", "bond_dissociation_enthalpy_kcal_per_mol": 100.4}
{"bond": "C-H", "radicals_formed": "CC(=O)NN1C[CH]C(C(F)(F)F)CC1=O + [H] (hydrogen atom)", "bond_dissociation_enthalpy_kcal_per_mol": 101.0}
{"bond": "C-F", "radicals_formed": "CC(=O)NN1CCC([C](F)F)CC1=O + [F] (fluorine atom)", "bond_dissociation_enthalpy_kcal_per_mol": 127.7}